Conformers, calculated (isolated molecules, atoms numbered as in the SMILES, hydrogens last, ±0.004 eV)

C#Cc1ccc(Cc2ccsc2C(N)=O)c2ccnnc12:

conformer	shape	energy above the lowest (eV)
1	C5-C6-C7-C8 104°; C6-C7-C8-C9 -52°; S11-C12-C13-N14 -26°; C12-C13-N14-H29 -18°	0.000
2	C5-C6-C7-C8 -113°; C6-C7-C8-C9 -116°; S11-C12-C13-N14 29°; C12-C13-N14-H29 21°	0.081

C[C@H](CC(F)(F)F)c1nc(C(C)(C)C#N)ns1:

conformer	shape	energy above the lowest (eV)
1	C1-C2-C3-C4 170°; C2-C3-C4-F5 -56°; C1-C2-C8-N9 68°; N9-C10-C11-C12 -175°	0.000
2	C1-C2-C3-C4 167°; C2-C3-C4-F5 -57°; C1-C2-C8-N9 66°; N9-C10-C11-C12 173°	0.019
3	C1-C2-C3-C4 66°; C2-C3-C4-F5 169°; C1-C2-C8-N9 72°; N9-C10-C11-C12 63°	0.046
4	C1-C2-C3-C4 72°; C2-C3-C4-F5 54°; C1-C2-C8-N9 81°; N9-C10-C11-C12 65°	0.049
5	C1-C2-C3-C4 170°; C2-C3-C4-F5 64°; C1-C2-C8-N9 -114°; N9-C10-C11-C12 179°	0.076